Computed conformers (gas phase, atoms numbered as in the SMILES, hydrogens last, ±0.4 kJ/mol)

CP(C)C=C=CO:

conformer,shape,relative energy (kJ/mol)
1,C1-P2-C4-C5 -119°; C5-C6-O7-H16 -1°,0.0
2,C1-P2-C4-C5 18°; C5-C6-O7-H16 -1°,0.4
3,C1-P2-C4-C5 16°; C5-C6-O7-H16 -176°,8.1

CP(C)C=C=CS(C)(=O)=O:

conformer,shape,relative energy (kJ/mol)
1,C1-P2-C4-C5 -113°; C5-C6-S7-C8 102°,0.0
2,C1-P2-C4-C5 -8°; C5-C6-S7-C8 101°,0.1
3,C1-P2-C4-C5 -109°; C5-C6-S7-C8 -95°,3.5
4,C1-P2-C4-C5 119°; C5-C6-S7-C8 107°,7.8
5,C1-P2-C4-C5 -123°; C5-C6-S7-C8 -106°,7.8

CP(C)C=C=C[N+](=O)[O-]:

conformer,shape,relative energy (kJ/mol)
1,C1-P2-C4-C5 15°; C5-C6-N7-O8 -176°,0.0
2,C1-P2-C4-C5 144°; C5-C6-N7-O8 180°,7.5